## Reaction thermochemistry (computed, isolated molecules, 298.15 K, ±3 kJ/mol)

reaction	type	reaction enthalpy (kJ/mol)	Gibbs energy of reaction (kJ/mol)
CC(=O)OC(C)CCCO + O → CC(=O)O + CC(O)CCCO	hydrolysis of the C(=O)-O bond	11.8	4.4
CC(=O)OC(C)CCCO → C=CCC(C)OC(C)=O + O	loss of water	35.5	-16.4
CC(=O)OC(C)CCCl + C → CC + CC(=O)OCCCCl	exchange of groups with methane	27.8	23.0
CC(=O)OC(C)CCCl + O → CC(=O)O + CC(O)CCCl	hydrolysis of the C(=O)-O bond	15.2	8.1